# Conformers (computed, isolated molecules, atoms numbered as in the SMILES, hydrogens last, ±0.1 kcal/mol)

## CC[C@@H]1C(=O)N[C@@H]1[C@@H]1CO1

conformer: shape | relative energy (kcal/mol)
- 1: C1-C2-C3-C4 -75°; N6-C7-C8-C9 157° | 0.00
- 2: C1-C2-C3-C4 176°; N6-C7-C8-C9 150° | 0.15
- 3: C1-C2-C3-C4 -74°; N6-C7-C8-C9 29° | 0.83
- 4: C1-C2-C3-C4 180°; N6-C7-C8-C9 25° | 1.10

## CC[C@@H]1C(=O)N[C@@H]1[C@H]1CO1

- 1: C1-C2-C3-C4 -74°; N6-C7-C8-C9 -22° | 0.00
- 2: C1-C2-C3-C4 179°; N6-C7-C8-C9 -24° | 0.20
- 3: C1-C2-C3-C4 -76°; N6-C7-C8-C9 106° | 0.50
- 4: C1-C2-C3-C4 35°; N6-C7-C8-C9 -10° | 1.95

## CC[C@@H]1C(=O)N[C@H]1[C@@H]1CO1

- 1: C1-C2-C3-C4 -74°; N6-C7-C8-C9 24° | 0.00
- 2: C1-C2-C3-C4 46°; N6-C7-C8-C9 24° | 0.25
- 3: C1-C2-C3-C4 174°; N6-C7-C8-C9 -104° | 0.35
- 4: C1-C2-C3-C4 -73°; N6-C7-C8-C9 -105° | 0.60
- 5: C1-C2-C3-C4 174°; N6-C7-C8-C9 142° | 1.16

## CC[C@@H]1C(=O)N[C@@H]1CN

- 1: C1-C2-C3-C4 -75°; N6-C7-C8-N9 65°; C7-C8-N9-H20 71° | 0.00
- 2: C1-C2-C3-C4 -74°; N6-C7-C8-N9 67°; C7-C8-N9-H20 -63° | 0.97
- 3: C1-C2-C3-C4 178°; N6-C7-C8-N9 61°; C7-C8-N9-H20 167° | 0.99
- 4: C1-C2-C3-C4 -177°; N6-C7-C8-N9 173°; C7-C8-N9-H20 173° | 1.71
- 5: C1-C2-C3-C4 -178°; N6-C7-C8-N9 -47°; C7-C8-N9-H20 56° | 2.06

## CC[C@@H]1C(=O)N[C@H]1CN

- 1: C1-C2-C3-C4 172°; N6-C7-C8-N9 -65°; C7-C8-N9-H20 75° | 0.00
- 2: C1-C2-C3-C4 172°; N6-C7-C8-N9 55°; C7-C8-N9-H20 179° | 0.07
- 3: C1-C2-C3-C4 -74°; N6-C7-C8-N9 55°; C7-C8-N9-H20 179° | 0.08
- 4: C1-C2-C3-C4 -74°; N6-C7-C8-N9 -65°; C7-C8-N9-H20 76° | 0.08
- 5: C1-C2-C3-C4 -73°; N6-C7-C8-N9 -65°; C7-C8-N9-H20 62° | 0.45

## CC[C@@H]1C(=O)N[C@H]1P(C)C

- 1: C1-C2-C3-C4 172°; N6-C7-P8-C9 44° | 0.00
- 2: C1-C2-C3-C4 -74°; N6-C7-P8-C9 -58° | 0.06
- 3: C1-C2-C3-C4 43°; N6-C7-P8-C9 -60° | 0.37
- 4: C1-C2-C3-C4 -73°; N6-C7-P8-C9 -79° | 0.63
- 5: C1-C2-C3-C4 173°; N6-C7-P8-C9 166° | 0.70